## Calculated conformers (isolated molecules, atoms numbered as in the SMILES, hydrogens last, ±0.004 eV)

### COOCN(C)C

conformer	shape	energy above the lowest (eV)
1	C1-O2-O3-C4 131°; O2-O3-C4-N5 77°; O3-C4-N5-C6 -73°	0.000
2	C1-O2-O3-C4 146°; O2-O3-C4-N5 -81°; O3-C4-N5-C6 -59°	0.002
3	C1-O2-O3-C4 112°; O2-O3-C4-N5 -75°; O3-C4-N5-C6 168°	0.055
4	C1-O2-O3-C4 124°; O2-O3-C4-N5 71°; O3-C4-N5-C6 65°	0.116
5	C1-O2-O3-C4 111°; O2-O3-C4-N5 -171°; O3-C4-N5-C6 76°	0.173

### COOCNC(C)=O

conformer	shape	energy above the lowest (eV)
1	C1-O2-O3-C4 -141°; O2-O3-C4-N5 69°; O3-C4-N5-C6 86°; C4-N5-C6-C7 -171°	0.000
2	C1-O2-O3-C4 148°; O2-O3-C4-N5 -69°; O3-C4-N5-C6 -89°; C4-N5-C6-C7 174°	0.000
3	C1-O2-O3-C4 125°; O2-O3-C4-N5 -67°; O3-C4-N5-C6 -68°; C4-N5-C6-C7 -20°	0.029
4	C1-O2-O3-C4 -122°; O2-O3-C4-N5 69°; O3-C4-N5-C6 -91°; C4-N5-C6-C7 -23°	0.032
5	C1-O2-O3-C4 -133°; O2-O3-C4-N5 -67°; O3-C4-N5-C6 -71°; C4-N5-C6-C7 -16°	0.076

### COOCS(C)(=O)=O

conformer	shape	energy above the lowest (eV)
1	C1-O2-O3-C4 -139°; O2-O3-C4-S5 70°; O3-C4-S5-C6 -89°	0.000
2	C1-O2-O3-C4 122°; O2-O3-C4-S5 69°; O3-C4-S5-C6 33°	0.091
3	C1-O2-O3-C4 -116°; O2-O3-C4-S5 176°; O3-C4-S5-C6 59°	0.107
4	C1-O2-O3-C4 -128°; O2-O3-C4-S5 85°; O3-C4-S5-C6 180°	0.130

### COOCc1ccc(C(F)(F)F)cc1

conformer	shape	energy above the lowest (eV)
1	C1-O2-O3-C4 -123°; O2-O3-C4-C5 68°; O3-C4-C5-C6 72°; C7-C8-C9-F10 -35°	0.000
2	C1-O2-O3-C4 -123°; O2-O3-C4-C5 68°; O3-C4-C5-C6 -106°; C7-C8-C9-F10 -151°	0.000
3	C1-O2-O3-C4 -168°; O2-O3-C4-C5 69°; O3-C4-C5-C6 -153°; C7-C8-C9-F10 -116°	0.022
4	C1-O2-O3-C4 -130°; O2-O3-C4-C5 -65°; O3-C4-C5-C6 135°; C7-C8-C9-F10 -153°	0.038
5	C1-O2-O3-C4 124°; O2-O3-C4-C5 178°; O3-C4-C5-C6 -85°; C7-C8-C9-F10 -36°	0.053

### COOCc1ccc(C)cc1

conformer	shape	energy above the lowest (eV)
1	C1-O2-O3-C4 120°; O2-O3-C4-C5 -68°; O3-C4-C5-C6 -73°	0.000
2	C1-O2-O3-C4 109°; O2-O3-C4-C5 -179°; O3-C4-C5-C6 81°	0.047
3	C1-O2-O3-C4 -135°; O2-O3-C4-C5 -65°; O3-C4-C5-C6 -47°	0.056

### COOCc1ccc(Cl)cc1

conformer	shape	energy above the lowest (eV)
1	C1-O2-O3-C4 122°; O2-O3-C4-C5 -69°; O3-C4-C5-C6 105°	0.000
2	C1-O2-O3-C4 -164°; O2-O3-C4-C5 -67°; O3-C4-C5-C6 -32°	0.040
3	C1-O2-O3-C4 127°; O2-O3-C4-C5 179°; O3-C4-C5-C6 -89°	0.050
4	C1-O2-O3-C4 -134°; O2-O3-C4-C5 -66°; O3-C4-C5-C6 109°	0.051